# Geometry, calculated (isolated molecules, Å, at the energy minimum)

## CC(=O)CSCc1ccncc1, C9H11NOS

Rotational constants (GHz): 1.692, 0.488, 0.418

23
CC(=O)CSCc1ccncc1 C9H11NOS
H -1.71 -1.05 -2.51
N -3.45 1.32 -0.86
H 1.31 0.67 -1.02
H 0.67 -2.08 1.74
H 3.35 -1.75 1.37
C -2.42 1.90 -0.24
C 0.60 -0.07 -1.38
C -1.10 1.49 -0.37
S 0.91 -1.66 -0.56
H 0.81 -0.27 -2.43
H 3.90 -0.20 2.08
H -0.27 -0.64 1.28
C -0.81 0.42 -1.21
H -4.00 -0.18 -2.16
C -1.88 -0.20 -1.86
H 2.91 -1.34 3.02
C 3.09 -0.92 2.03
C 0.68 -1.15 1.17
H -2.67 2.73 0.40
H -0.31 1.99 0.17
C 1.83 -0.25 1.56
C -3.16 0.28 -1.66
O 1.73 0.95 1.45

## O=[N+]([O-])c1cc2ccc(S)cc2o1, C8H5NO3S

Rotational constants (GHz): 2.391, 0.339, 0.297

18
O=[N+]([O-])c1cc2ccc(S)cc2o1 C8H5NO3S
C 1.75 -1.34 0.95
H 0.56 2.89 0.25
H -0.17 -4.26 -0.00
C -0.44 -0.23 -0.24
O -1.66 3.94 -0.94
H 2.61 -1.80 1.42
C 0.10 1.95 0.01
C 0.55 0.61 0.28
H -1.18 -2.22 -0.59
S 0.97 -3.90 0.59
C 1.67 0.04 0.88
C -1.09 1.78 -0.61
C -0.39 -1.61 -0.18
N -2.00 2.78 -1.11
H 2.46 0.65 1.29
C 0.73 -2.16 0.43
O -3.03 2.39 -1.64
O -1.45 0.49 -0.79

## NC[C@H](O)/C=C/c1ccc(Cl)cc1, C10H12ClNO

Rotational constants (GHz): 2.332, 0.232, 0.224

25
NC[C@H](O)/C=C/c1ccc(Cl)cc1 C10H12ClNO
C 0.50 1.91 1.75
H 1.49 3.26 0.38
C -0.12 1.12 0.63
O 0.84 1.11 2.86
H 2.61 1.13 0.19
C -0.26 -0.21 0.64
H 2.08 3.32 2.05
H -0.23 2.65 2.10
Cl -2.61 -3.73 -3.59
H -2.03 -0.96 -3.62
C -1.93 -2.70 -2.38
H 3.70 2.11 0.91
C -1.75 -1.35 -2.65
N 2.80 1.67 1.03
H -1.72 -4.29 -0.95
H 0.06 -0.73 1.53
C -1.03 -2.40 -0.19
H 1.74 0.81 2.67
H -0.45 1.71 -0.22
C -1.58 -3.23 -1.15
C 1.74 2.65 1.26
H -1.06 0.52 -1.91
C -1.20 -0.53 -1.68
C -0.83 -1.03 -0.43
H -0.75 -2.81 0.78

## NC[C@H](O)/C=C\c1ccc(Cl)cc1, C10H12ClNO

Rotational constants (GHz): 1.507, 0.289, 0.262

25
NC[C@H](O)/C=C\c1ccc(Cl)cc1 C10H12ClNO
H -0.94 2.21 -1.96
H -1.48 0.83 -4.45
H 1.92 -2.09 1.98
C -1.08 0.24 2.65
C -0.12 0.28 -3.00
O -0.22 2.01 -1.35
Cl -1.87 -1.14 4.83
H -0.42 1.34 0.93
H 2.79 -0.39 0.34
N -1.44 0.75 -3.45
C 0.04 0.63 -1.53
C -0.83 -0.84 3.48
H 0.04 -0.79 -3.15
H 0.43 -2.52 3.91
C 1.75 -0.15 0.16
C -0.24 0.48 1.56
H 0.64 0.82 -3.57
H 2.22 0.46 -1.77
H -1.91 0.90 2.86
C 1.42 0.31 -1.05
H -2.16 0.10 -3.17
C 0.84 -0.37 1.30
C 1.08 -1.44 2.16
H -0.69 0.04 -0.95
C 0.25 -1.69 3.25

## C#CCNc1cccc(C#N)c1, C10H8N2

Rotational constants (GHz): 1.312, 0.690, 0.507

20
C#CCNc1cccc(C#N)c1 C10H8N2
C -0.18 1.87 0.46
H -1.24 -2.03 1.26
C -1.97 -1.80 -0.70
C -1.95 -1.40 0.71
C 1.04 2.41 0.12
C 0.70 -0.35 0.24
C 3.04 -0.68 -0.39
H -1.02 2.53 0.68
N -1.61 -0.01 0.94
C -0.37 0.48 0.53
N 3.92 -1.39 -0.63
C 2.13 1.58 -0.16
C -1.99 -2.10 -1.87
H -2.37 0.62 0.73
H 1.16 3.48 0.07
H -2.00 -2.37 -2.89
H 3.09 1.98 -0.43
H 0.60 -1.43 0.26
C 1.94 0.20 -0.09
H -2.92 -1.58 1.16